Reaction enthalpies from bond strengths, computed (gas phase, 298.15 K, bond dissociation enthalpies in kcal/mol, ±0.5 kcal/mol)

C=CCC(N)=O + chlorine (ClCl) → C=CC(Cl)C(N)=O + hydrogen chloride (Cl); broken C-H in C=CCC(N)=O 81.5, Cl-Cl in chlorine (ClCl) 57.8; formed C-Cl in C=CC(Cl)C(N)=O 65.1, H-Cl in hydrogen chloride (Cl) 103.0; ΔH 139.3 - 168.1 = -28.8 kcal/mol